Computed binding of pairs of molecules (gas phase, best geometry found, against the relaxed molecules far apart, from a machine-learned potential, ±0.004 eV)

pair                                           energy gained on contact (eV)
OCC[C@@H](F)Cl with benzene (c1ccccc1)         0.219
C[S@@](=O)CC[SiH3] with acetic acid (CC(=O)O)  0.523